**Bond dissociation enthalpies, calculated (gas phase, 298.15 K, ±0.6 kcal/mol)**

CON1CCC(Cc2ccccc2)CC1=O:

| bond | radicals formed | bond dissociation enthalpy (kcal/mol) |
| --- | --- | --- |
| C-O | [CH3] (methyl radical) + [O]N1CCC(Cc2ccccc2)CC1=O | 59.0 |
| N-O | C[O] (methoxy radical) + O=C1CC(Cc2ccccc2)CC[N]1 | 60.1 |
| C-C | CON1CC[CH]CC1=O + [CH2]c1ccccc1 (benzyl radical) | 77.8 |
| C-C | [CH2]C1CCN(OC)C(=O)C1 + [c]1ccccc1 (phenyl radical) | 103.8 |
| C-H | [CH2]ON1CCC(Cc2ccccc2)CC1=O + [H] (hydrogen atom) | 99.2 |
| C-H | CON1[CH]CC(Cc2ccccc2)CC1=O + [H] (hydrogen atom) | 92.4 |
| C-H | CON1C[CH]C(Cc2ccccc2)CC1=O + [H] (hydrogen atom) | 100.5 |
| C-H | CON1CC[C](Cc2ccccc2)CC1=O + [H] (hydrogen atom) | 97.5 |
| C-H | CON1CCC([CH]c2ccccc2)CC1=O + [H] (hydrogen atom) | 89.0 |
| C-H | CON1CCC(Cc2[c]cccc2)CC1=O + [H] (hydrogen atom) | 112.5 |
| C-H | CON1CCC(Cc2c[c]ccc2)CC1=O + [H] (hydrogen atom) | 112.6 |
| C-H | CON1CCC(Cc2cc[c]cc2)CC1=O + [H] (hydrogen atom) | 113.0 |
| C-H | CON1CCC(Cc2ccccc2)[CH]C1=O + [H] (hydrogen atom) | 94.5 |

CON1CCC(OC(C)=O)CC1=O:

| bond | radicals formed | bond dissociation enthalpy (kcal/mol) |
| --- | --- | --- |
| C-O | [CH3] (methyl radical) + CC(=O)OC1CCN([O])C(=O)C1 | 59.3 |
| N-O | C[O] (methoxy radical) + CC(=O)OC1CC[N]C(=O)C1 | 60.3 |
| C-O | CON1CC[CH]CC1=O + CC([O])=O | 90.2 |
| C-O | CON1CCC([O])CC1=O + C[C]=O (acetyl radical) | 101.8 |
| C-C | CON1CCC(O[C]=O)CC1=O + [CH3] (methyl radical) | 94.8 |
| C-H | [CH2]ON1CCC(OC(C)=O)CC1=O + [H] (hydrogen atom) | 99.2 |
| C-H | CON1[CH]CC(OC(C)=O)CC1=O + [H] (hydrogen atom) | 92.7 |
| C-H | CON1C[CH]C(OC(C)=O)CC1=O + [H] (hydrogen atom) | 101.2 |
| C-H | CON1CC[C](OC(C)=O)CC1=O + [H] (hydrogen atom) | 100.0 |
| C-H | [CH2]C(=O)OC1CCN(OC)C(=O)C1 + [H] (hydrogen atom) | 98.4 |
| C-H | CON1CCC(OC(C)=O)[CH]C1=O + [H] (hydrogen atom) | 96.2 |

CON1CCC(S(C)(=O)=O)CC1=O:

| bond | radicals formed | bond dissociation enthalpy (kcal/mol) |
| --- | --- | --- |
| C-O | [CH3] (methyl radical) + CS(=O)(=O)C1CCN([O])C(=O)C1 | 60.1 |
| N-O | C[O] (methoxy radical) + CS(=O)(=O)C1CC[N]C(=O)C1 | 60.8 |
| C-S | CON1CC[CH]CC1=O + C[S](=O)=O | 70.9 |
| C-S | CON1CCC([S](=O)=O)CC1=O + [CH3] (methyl radical) | 72.3 |
| C-H | [CH2]ON1CCC(S(C)(=O)=O)CC1=O + [H] (hydrogen atom) | 99.1 |
| C-H | CON1[CH]CC(S(C)(=O)=O)CC1=O + [H] (hydrogen atom) | 92.7 |
| C-H | CON1C[CH]C(S(C)(=O)=O)CC1=O + [H] (hydrogen atom) | 100.9 |
| C-H | CON1CC[C](S(C)(=O)=O)CC1=O + [H] (hydrogen atom) | 98.4 |
| C-H | [CH2]S(=O)(=O)C1CCN(OC)C(=O)C1 + [H] (hydrogen atom) | 104.8 |
| C-H | CON1CCC(S(C)(=O)=O)[CH]C1=O + [H] (hydrogen atom) | 96.2 |

CON1CCC(S)CC1=O:

| bond | radicals formed | bond dissociation enthalpy (kcal/mol) |
| --- | --- | --- |
| C-O | [CH3] (methyl radical) + [O]N1CCC(S)CC1=O | 59.5 |
| N-O | C[O] (methoxy radical) + O=C1CC(S)CC[N]1 | 60.3 |
| C-S | CON1CC[CH]CC1=O + [SH] (sulfanyl radical) | 73.9 |
| C-H | [CH2]ON1CCC(S)CC1=O + [H] (hydrogen atom) | 98.8 |
| C-H | CON1[CH]CC(S)CC1=O + [H] (hydrogen atom) | 92.4 |
| C-H | CON1C[CH]C(S)CC1=O + [H] (hydrogen atom) | 99.3 |
| C-H | CON1CC[C](S)CC1=O + [H] (hydrogen atom) | 93.1 |
| S-H | CON1CCC([S])CC1=O + [H] (hydrogen atom) | 88.0 |
| C-H | CON1CCC(S)[CH]C1=O + [H] (hydrogen atom) | 93.6 |

CON1CCC(SC)CC1=O:

| bond | radicals formed | bond dissociation enthalpy (kcal/mol) |
| --- | --- | --- |
| C-O | [CH3] (methyl radical) + CSC1CCN([O])C(=O)C1 | 59.5 |
| N-O | C[O] (methoxy radical) + CSC1CC[N]C(=O)C1 | 60.3 |
| C-S | CON1CC[CH]CC1=O + C[S] | 72.2 |
| C-S | CON1CCC([S])CC1=O + [CH3] (methyl radical) | 74.5 |
| C-H | [CH2]ON1CCC(SC)CC1=O + [H] (hydrogen atom) | 99.3 |
| C-H | CON1[CH]CC(SC)CC1=O + [H] (hydrogen atom) | 92.5 |
| C-H | CON1C[CH]C(SC)CC1=O + [H] (hydrogen atom) | 99.9 |
| C-H | CON1CC[C](SC)CC1=O + [H] (hydrogen atom) | 92.2 |
| C-H | [CH2]SC1CCN(OC)C(=O)C1 + [H] (hydrogen atom) | 93.9 |
| C-H | CON1CCC(SC)[CH]C1=O + [H] (hydrogen atom) | 94.2 |

CON1CCC([N+](=O)[O-])CC1=O:

| bond | radicals formed | bond dissociation enthalpy (kcal/mol) |
| --- | --- | --- |
| C-O | [CH3] (methyl radical) + [O]N1CCC([N+](=O)[O-])CC1=O | 59.9 |
| N-O | C[O] (methoxy radical) + O=C1CC([N+](=O)[O-])CC[N]1 | 61.1 |
| C-H | [CH2]ON1CCC([N+](=O)[O-])CC1=O + [H] (hydrogen atom) | 98.9 |
| C-H | CON1[CH]CC([N+](=O)[O-])CC1=O + [H] (hydrogen atom) | 92.7 |
| C-H | CON1C[CH]C([N+](=O)[O-])CC1=O + [H] (hydrogen atom) | 100.7 |
| C-H | CON1CC[C]([N+](=O)[O-])CC1=O + [H] (hydrogen atom) | 94.3 |
| C-H | CON1CCC([N+](=O)[O-])[CH]C1=O + [H] (hydrogen atom) | 96.4 |
| C-N | CON1CC[CH]CC1=O + O=[N+][O-] | 60.5 |

CON1CCC(c2ccccc2)CC1=O:

| bond | radicals formed | bond dissociation enthalpy (kcal/mol) |
| --- | --- | --- |
| C-O | [CH3] (methyl radical) + [O]N1CCC(c2ccccc2)CC1=O | 59.0 |
| N-O | C[O] (methoxy radical) + O=C1CC(c2ccccc2)CC[N]1 | 60.0 |
| C-C | CON1CC[CH]CC1=O + [c]1ccccc1 (phenyl radical) | 101.8 |
| C-H | [CH2]ON1CCC(c2ccccc2)CC1=O + [H] (hydrogen atom) | 98.7 |
| C-H | CON1[CH]CC(c2ccccc2)CC1=O + [H] (hydrogen atom) | 92.2 |
| C-H | CON1C[CH]C(c2ccccc2)CC1=O + [H] (hydrogen atom) | 100.0 |
| C-H | CON1CC[C](c2ccccc2)CC1=O + [H] (hydrogen atom) | 88.3 |
| C-H | CON1CCC(c2[c]cccc2)CC1=O + [H] (hydrogen atom) | 111.9 |
| C-H | CON1CCC(c2c[c]ccc2)CC1=O + [H] (hydrogen atom) | 112.6 |
| C-H | CON1CCC(c2cc[c]cc2)CC1=O + [H] (hydrogen atom) | 113.0 |
| C-H | CON1CCC(c2ccccc2)[CH]C1=O + [H] (hydrogen atom) | 94.1 |

CON1CCCCC1=O:

| bond | radicals formed | bond dissociation enthalpy (kcal/mol) |
| --- | --- | --- |
| C-O | [CH3] (methyl radical) + [O]N1CCCCC1=O | 58.9 |
| N-O | C[O] (methoxy radical) + O=C1CCCC[N]1 | 60.0 |
| C-H | [CH2]ON1CCCCC1=O + [H] (hydrogen atom) | 98.6 |
| C-H | CON1[CH]CCCC1=O + [H] (hydrogen atom) | 92.3 |
| C-H | CON1C[CH]CCC1=O + [H] (hydrogen atom) | 100.0 |
| C-H | CON1CC[CH]CC1=O + [H] (hydrogen atom) | 99.3 |
| C-H | CON1CCC[CH]C1=O + [H] (hydrogen atom) | 94.0 |